## Reaction thermochemistry (computed, isolated molecules, 298.15 K, machine-learned potential, ±0.7 kcal/mol)

reaction: ΔH (kcal/mol)
- COC(O)c1cccc(C(C)=O)c1 = CC(=O)c1cccc(C=O)c1 + CO: 8.6
- CC(=O)c1cccc(C(=O)O)c1 + O = CC(=O)c1cccc(C=O)c1 + OO: 87.3
- CC(=O)c1cc(C=O)cc([N+](=O)[O-])c1 + O = CC(=O)c1cccc(C=O)c1 + O[N+](=O)[O-]: 27.9
- CC(=O)c1cccc(C=NO)c1 + O = CC(=O)c1cccc(C=O)c1 + NO: 12.7
- COC(C)(O)c1cccc(C=O)c1 = CC(=O)c1cccc(C=O)c1 + CO: 7.5
- CC(=O)c1ccc(Cl)c(C=O)c1 + Cl = CC(=O)c1cccc(C=O)c1 + ClCl: 27.3
- CC(=O)c1cc(C=O)ccc1Cl + Cl = CC(=O)c1cccc(C=O)c1 + ClCl: 24.8
- CC(=O)c1cccc(C(O)O)c1 = CC(=O)c1cccc(C=O)c1 + O: 3.7